**Bond dissociation enthalpies (calculated, gas phase, 298.15 K, some bonds left out, ±2 kJ/mol)**

N#CCCCCC[N+](=O)[O-]

bond	radicals formed	bond dissociation enthalpy (kJ/mol)
C-C	[C]#N + [CH2]CCCC[N+](=O)[O-]	508.2
C-H	N#CCC[CH]CC[N+](=O)[O-] + [H]	417.3
C-H	N#CC[CH]CCC[N+](=O)[O-] + [H]	417.2
C-H	N#CCCC[CH]C[N+](=O)[O-] + [H]	413.7
C-H	N#CCCCC[CH][N+](=O)[O-] + [H]	405.8
C-H	N#C[CH]CCCC[N+](=O)[O-] + [H]	390.6
C-C	[CH2]CC#N + [CH2]CC[N+](=O)[O-]	380.2
C-C	[CH2]CCC#N + [CH2]C[N+](=O)[O-]	380.2
C-C	[CH2]CCCC#N + [CH2][N+](=O)[O-]	378.2
C-C	[CH2]C#N + [CH2]CCC[N+](=O)[O-]	347.9
C-N	[CH2]CCCCC#N + O=[N+][O-]	259.7

CSN1CCN(Br)CC1

bond	radicals formed	bond dissociation enthalpy (kJ/mol)
C-H	[CH2]SN1CCN(Br)CC1 + [H]	394.5
C-H	CSN1[CH]CN(Br)CC1 + [H]	392.3
N-S	C[S] + BrN1CC[N]CC1	261.3
C-S	[CH3] + [S]N1CCN(Br)CC1	245.9
Br-N	CSN1CC[N]CC1 + [Br]	204.4